Bond lengths and angles (calculated, gas phase, atoms numbered as in the SMILES, hydrogens last)

COc1cc(Oc2c[nH]nc2C#Cc2ccnnc2)cnc1O

bond: length (Å)
- C1-O2: 1.420
- O2-C3: 1.358
- C3:C4: 1.377
- C4:C5: 1.397
- C5-O6: 1.382
- O6-C7: 1.360
- C7:C8: 1.374
- C8:N9: 1.355
- N9:N10: 1.333
- N10:C11: 1.340
- C11-C12: 1.417
- C12#C13: 1.210
- C13-C14: 1.423
- C14:C15: 1.385
- C15:C16: 1.392
- C16:N17: 1.331
- N17:N18: 1.336
- N18:C19: 1.326
- C5:C20: 1.375
- C20:N21: 1.345
- N21:C22: 1.309
- C22-O23: 1.349
- C22:C3: 1.411
- C11:C7: 1.420
- C19:C14: 1.404
- C1-H24: 1.090
- C1-H25: 1.091
- C1-H26: 1.084
- C4-H27: 1.080
- C8-H28: 1.074
- N9-H29: 1.003
- C15-H30: 1.081
- C16-H31: 1.081
- C19-H32: 1.081
- C20-H33: 1.081
- O23-H34: 0.964

angle: value (degrees)
- C1-O2-C3: 116.4
- O2-C3-C4: 126.3
- O2-C3-C22: 114.9
- C4-C3-C22: 118.8
- C3-C4-C5: 117.4
- C4-C5-O6: 121.7
- C4-C5-C20: 120.1
- O6-C5-C20: 118.2
- C5-O6-C7: 116.5
- O6-C7-C8: 124.7
- O6-C7-C11: 129.6
- C8-C7-C11: 105.5
- C7-C8-N9: 105.4
- C8-N9-N10: 114.1

Oc1cnccc1S

bond: length (Å)
- O1-C2: 1.349
- C2:C3: 1.397
- C3:N4: 1.327
- N4:C5: 1.338
- C5:C6: 1.386
- C6:C7: 1.392
- C7-S8: 1.775
- C7:C2: 1.394
- O1-H9: 0.967
- C3-H10: 1.082
- C5-H11: 1.081
- C6-H12: 1.080
- S8-H13: 1.340

angle: value (degrees)
- O1-C2-C3: 118.4
- O1-C2-C7: 123.2
- C3-C2-C7: 118.4
- C2-C3-N4: 123.4
- C3-N4-C5: 117.9
- N4-C5-C6: 123.1
- C5-C6-C7: 118.9
- C6-C7-S8: 122.0
- C6-C7-C2: 118.2
- S8-C7-C2: 119.7

CC(=O)Nc1ccc(C#N)c(Cl)c1

bond: length (Å)
- C1-C2: 1.509
- C2=O3: 1.212
- C2-N4: 1.378
- N4-C5: 1.397
- C5:C6: 1.398
- C6:C7: 1.385
- C7:C8: 1.396
- C8-C9: 1.430
- C9#N10: 1.158
- C8:C11: 1.398
- C11-Cl12: 1.721
- C11:C13: 1.382
- C13:C5: 1.398
- C1-H14: 1.084
- C1-H15: 1.089
- C1-H16: 1.090
- N4-H17: 1.005
- C6-H18: 1.075
- C7-H19: 1.080
- C13-H20: 1.081

angle: value (degrees)
- C1-C2-O3: 122.8
- C1-C2-N4: 113.6
- O3-C2-N4: 123.6
- C2-N4-C5: 128.5
- N4-C5-C6: 123.5
- N4-C5-C13: 116.7
- C6-C5-C13: 119.8
- C5-C6-C7: 119.1
- C6-C7-C8: 121.7
- C7-C8-C9: 120.2
- C7-C8-C11: 118.4
- C9-C8-C11: 121.3
- C8-C9-N10: 178.6
- C8-C11-Cl12: 120.2

NC[C@H]1CCCSC1

bond: length (Å)
- N1-C2: 1.461
- C2-C3: 1.524
- C3-C4: 1.526
- C4-C5: 1.526
- C5-C6: 1.521
- C6-S7: 1.806
- S7-C8: 1.804
- C8-C3: 1.523
- N1-H9: 1.011
- N1-H10: 1.012
- C2-H11: 1.097
- C2-H12: 1.093
- C3-H13: 1.097
- C4-H14: 1.092
- C4-H15: 1.096
- C5-H16: 1.092
- C5-H17: 1.092
- C6-H18: 1.092
- C6-H19: 1.089
- C8-H20: 1.088
- C8-H21: 1.094

angle: value (degrees)
- N1-C2-C3: 111.0
- C2-C3-C4: 110.3
- C2-C3-C8: 110.7
- C4-C3-C8: 111.2
- C3-C4-C5: 113.5
- C4-C5-C6: 112.5
- C5-C6-S7: 112.4
- C6-S7-C8: 97.6
- S7-C8-C3: 112.8

C=CCNC(=O)OCC(C)=O

bond: length (Å)
- C1=C2: 1.331
- C2-C3: 1.503
- C3-N4: 1.444
- N4-C5: 1.352
- C5=O6: 1.208
- C5-O7: 1.361
- O7-C8: 1.410
- C8-C9: 1.520
- C9-C10: 1.502
- C9=O11: 1.207
- C1-H12: 1.082
- C1-H13: 1.080
- C2-H14: 1.084
- C3-H15: 1.090
- C3-H16: 1.090
- N4-H17: 1.005
- C8-H18: 1.090
- C8-H19: 1.089
- C10-H20: 1.091
- C10-H21: 1.085
- C10-H22: 1.090

angle: value (degrees)
- C1-C2-C3: 125.2
- C2-C3-N4: 114.5
- C3-N4-C5: 120.4
- N4-C5-O6: 126.4
- N4-C5-O7: 110.0
- O6-C5-O7: 123.6
- C5-O7-C8: 112.8
- O7-C8-C9: 111.7
- C8-C9-C10: 115.3
- C8-C9-O11: 121.3
- C10-C9-O11: 123.4